## Computed conformers (gas phase, atoms numbered as in the SMILES, hydrogens last, ±0.1 kcal/mol)

### O=C(c1ncccn1)[C@@H]1CCCCc2[nH]ccc21

| conformer | shape | relative energy (kcal/mol) |
| --- | --- | --- |
| 1 | O1-C2-C3-N4 35°; O1-C2-C9-C10 13° | 0.00 |
| 2 | O1-C2-C3-N4 -124°; O1-C2-C9-C10 -8° | 0.99 |
| 3 | O1-C2-C3-N4 46°; O1-C2-C9-C10 4° | 1.44 |
| 4 | O1-C2-C3-N4 -35°; O1-C2-C9-C10 115° | 1.53 |
| 5 | O1-C2-C3-N4 29°; O1-C2-C9-C10 16° | 2.38 |

### C=C(C)[C@@H]1CN1C(=O)OC

| conformer | shape | relative energy (kcal/mol) |
| --- | --- | --- |
| 1 | C1-C2-C4-C5 80°; C5-N6-C7-O8 -43°; N6-C7-O9-C10 176° | 0.00 |
| 2 | C1-C2-C4-C5 78°; C5-N6-C7-O8 119°; N6-C7-O9-C10 -175° | 0.28 |
| 3 | C1-C2-C4-C5 -39°; C5-N6-C7-O8 -42°; N6-C7-O9-C10 176° | 0.58 |